# Geometry, computed (isolated molecules, Å, at the energy minimum)

## C=C(/C=C\c1ccc(Cl)cc1)OC, C11H11ClO

24
C=C(/C=C\c1ccc(Cl)cc1)OC C11H11ClO
C 0.3789 3.3743 -0.5717
C 0.3402 2.0307 -0.5942
C -0.3340 1.3147 -1.6787
C -0.6886 0.0208 -1.7602
C -0.6255 -1.0388 -0.7398
C -0.2126 -2.3201 -1.1109
C -0.1615 -3.3575 -0.1883
C -0.5557 -3.1138 1.1192
Cl -0.5023 -4.3984 2.2803
C -1.0041 -1.8581 1.5097
C -1.0367 -0.8300 0.5789
O 0.9236 1.2209 0.3201
C 1.5750 1.8547 1.4028
H 0.8697 3.9381 0.2035
H -0.1083 3.9188 -1.3643
H -0.5379 1.9352 -2.5415
H -1.0969 -0.2976 -2.7133
H 0.0879 -2.5061 -2.1335
H 0.1741 -4.3424 -0.4762
H -1.3259 -1.6953 2.5276
H -1.3934 0.1454 0.8759
H 2.4007 2.4763 1.0524
H 1.9571 1.0569 2.0308
H 0.8762 2.4710 1.9712

Rotational constants (GHz): 1.547, 0.347, 0.302

## O=C(Nc1conn1)[C@@H]1CO[C@@H]2CCC[C@@H]21, C10H13N3O3

29
O=C(Nc1conn1)[C@@H]1CO[C@@H]2CCC[C@@H]21 C10H13N3O3
O -0.5296 -2.0040 0.7987
C -0.8315 -0.8281 0.8811
N -0.7646 -0.1595 2.0745
C -0.2865 -0.7400 3.2351
C 0.1265 -1.9949 3.5377
O 0.4990 -1.9862 4.8277
N 0.3017 -0.6877 5.3076
N -0.1551 0.0210 4.3667
C -1.2713 0.0223 -0.2829
C -1.5159 -0.7608 -1.5656
O -1.5112 0.2317 -2.5780
C -0.4643 1.1464 -2.2672
C 0.8734 0.8090 -2.9376
C 1.9200 1.1120 -1.8682
C 1.2551 0.5818 -0.5988
C -0.2042 1.0400 -0.7359
H -0.9911 0.8188 2.1209
H 0.2003 -2.9083 2.9838
H -2.1855 0.5543 -0.0110
H -2.4742 -1.2713 -1.5960
H -0.7200 -1.4963 -1.7133
H -0.8173 2.1339 -2.5603
H 0.8791 -0.2581 -3.1687
H 1.0199 1.3523 -3.8685
H 2.8853 0.6513 -2.0691
H 2.0764 2.1900 -1.7859
H 1.3076 -0.5099 -0.5966
H 1.7206 0.9345 0.3203
H -0.3426 2.0056 -0.2505

Rotational constants (GHz): 1.366, 0.265, 0.248

## O=C(Nc1conn1)[C@@H]1CO[C@@H]2CCC[C@H]21, C10H13N3O3

29
O=C(Nc1conn1)[C@@H]1CO[C@@H]2CCC[C@H]21 C10H13N3O3
O -1.5684 -1.4118 -0.9594
C -0.5081 -0.8505 -1.1595
N -0.2624 -0.1920 -2.3336
C -1.2065 -0.0805 -3.3390
C -2.4678 -0.5564 -3.4764
O -2.9205 -0.1319 -4.6669
N -1.8983 0.6199 -5.2555
N -0.9109 0.6375 -4.4678
C 0.5992 -0.7709 -0.1393
C 0.7788 -2.0961 0.6630
O 0.8591 -1.7629 2.0596
C 1.1311 -0.3815 2.0926
C 0.7582 0.4625 3.2880
C 0.6708 1.8798 2.6381
C 0.5894 1.6751 1.0879
C 0.2746 0.1953 0.9947
H 0.6125 0.2790 -2.4821
H -3.1086 -1.1551 -2.8619
H 1.5386 -0.4827 -0.6166
H -0.0755 -2.7538 0.5233
H 1.6928 -2.6068 0.3557
H 2.1910 -0.2052 1.8450
H -0.2127 0.1426 3.6659
H 1.4764 0.4224 4.1032
H -0.2048 2.4119 3.0037
H 1.5391 2.4822 2.8976
H -0.1557 2.3190 0.6266
H 1.5536 1.8914 0.6239
H -0.7651 0.0194 1.2892

Rotational constants (GHz): 1.367, 0.244, 0.224

## O=C(Nc1conn1)[C@@H]1CO[C@H]2CCC[C@@H]21, C10H13N3O3

29
O=C(Nc1conn1)[C@@H]1CO[C@H]2CCC[C@@H]21 C10H13N3O3
O -0.9990 -0.9965 -1.3319
C -0.0405 -0.2459 -1.3427
N -0.0703 0.9295 -2.0427
C -1.1880 1.3613 -2.7339
C -2.4132 0.8191 -2.9391
O -3.1058 1.6867 -3.6943
N -2.2679 2.7780 -3.9464
N -1.1583 2.5694 -3.3799
C 1.2258 -0.4761 -0.5542
C 1.5501 -1.9935 -0.3763
O 1.4539 -2.3098 1.0200
C 0.5559 -1.3457 1.5243
C 0.5029 -1.0155 2.9955
C -0.1023 0.4240 2.9543
C 0.0412 0.9471 1.4855
C 1.0283 -0.0516 0.9082
H 0.7224 1.5472 -2.0367
H -2.8836 -0.0937 -2.6364
H 2.0524 0.0548 -1.0256
H 2.5589 -2.2372 -0.6992
H 0.8274 -2.5854 -0.9392
H -0.4579 -1.5616 1.1588
H 1.5136 -1.0050 3.4039
H -0.0999 -1.7027 3.5838
H -1.1483 0.4159 3.2532
H 0.4219 1.0765 3.6494
H -0.9166 0.8854 0.9663
H 0.3769 1.9813 1.4487
H 2.0201 0.1437 1.3265

Rotational constants (GHz): 1.248, 0.276, 0.254

## O=C(Nc1conn1)[C@@H]1CO[C@H]2CCC[C@H]21, C10H13N3O3

29
O=C(Nc1conn1)[C@@H]1CO[C@H]2CCC[C@H]21 C10H13N3O3
O -0.5636 -2.6623 0.7687
C -0.0283 -1.7087 0.2322
N 1.3073 -1.4567 0.3723
C 2.1347 -2.2575 1.1368
C 1.9182 -3.3921 1.8470
O 3.0896 -3.7416 2.4022
N 4.0338 -2.7843 2.0107
N 3.4590 -1.9316 1.2775
C -0.7946 -0.6965 -0.5914
C -0.0261 -0.1910 -1.8100
O 0.8772 0.7783 -1.2876
C 0.1519 1.5290 -0.3052
C -0.5237 2.7824 -0.8698
C -1.8725 2.8334 -0.1551
C -2.2950 1.3649 -0.1452
C -1.0017 0.6127 0.1940
H 1.7100 -0.6571 -0.0998
H 1.0571 -4.0028 2.0265
H -1.7413 -1.1645 -0.8520
H 0.5593 -0.9502 -2.3233
H -0.7160 0.2680 -2.5243
H 0.8643 1.7750 0.4804
H -0.6786 2.6335 -1.9406
H 0.0822 3.6764 -0.7433
H -2.5928 3.4857 -0.6450
H -1.7424 3.1904 0.8688
H -3.0994 1.1412 0.5525
H -2.6358 1.0822 -1.1450
H -0.9327 0.4438 1.2681

Rotational constants (GHz): 1.342, 0.279, 0.258

## O=Cc1cccc2c([N+](=O)[O-])ncnc12, C9H5N3O3

20
O=Cc1cccc2c([N+](=O)[O-])ncnc12 C9H5N3O3
O -4.0910 -0.0293 -0.4228
C -3.0740 0.4606 0.0147
C -1.7342 -0.1343 -0.2427
C -1.6330 -1.2856 -0.9895
C -0.3845 -1.8794 -1.2572
C 0.7712 -1.3216 -0.7716
C 0.6971 -0.1376 -0.0028
C 1.7950 0.5700 0.5321
N 3.1633 0.0548 0.3018
O 3.9446 0.7898 -0.2679
O 3.3836 -1.0805 0.7000
N 1.7288 1.6641 1.2183
C 0.4698 2.1334 1.4365
N -0.6474 1.6106 1.0059
C -0.5544 0.4680 0.2684
H -3.0874 1.3703 0.6259
H -2.5454 -1.7256 -1.3685
H -0.3388 -2.7830 -1.8467
H 1.7299 -1.7810 -0.9610
H 0.4067 3.0362 2.0270

Rotational constants (GHz): 1.331, 0.431, 0.337